Electron affinities of radicals, calculated (gas phase, 298.15 K, machine-learned potential, ±0.02 eV)

| radical | anion | electron affinity (eV) |
| --- | --- | --- |
| [CH2]C(=O)c1ncc(C)o1 | [CH2-]C(=O)c1ncc(C)o1 | 2.102 |